# Reaction enthalpies from bond strengths, computed (gas phase, 298.15 K, bond dissociation enthalpies in kJ/mol, from a machine-learned potential, ±2 kJ/mol)

C#CCOCOCCOC + O -> C#CO + COCCOCOC; broken C-C in C#CCOCOCCOC 502, O-H in O 496; formed C-O in C#CO 512, C-H in COCCOCOC 407; ΔH 998 - 919 = 79 kJ/mol

C=CCCOCOCNC(C)=O + Cl -> CC(=O)NCOCOCCl + C=CC; broken C-C in C=CCCOCOCNC(C)=O 309, Cl-H in Cl 431; formed C-Cl in CC(=O)NCOCOCCl 344, C-H in C=CC 366; ΔH 740 - 710 = 30 kJ/mol

C=CCOCOCC(F)F + [H][H] -> OCOCC(F)F + C=CC; broken O-C in C=CCOCOCC(F)F 293, H-H in [H][H] 435; formed O-H in OCOCC(F)F 439, C-H in C=CC 366; ΔH 728 - 805 = -77 kJ/mol